## Interaction energies (computed, gas phase, molecules kept rigid in the shapes that they have in contact, zero with the same shapes far apart, from a machine-learned potential, ±0.1 kcal/mol)

### CCCC=C=O and c1cnc[nH]1, C···N

distance (Å): interaction energy (kcal/mol)
2.87: -3.2
3.07: -5.7
3.27: -6.3
3.47: -6.0
3.67: -5.3
3.97: -4.2
4.27: -3.3
4.77: -2.1
5.27: -1.4
6.27: -0.7
7.27: -0.4
9.27: -0.2

### C[Si](C)(C)C[SiH3] and CS (methanethiol), Si···S

3.82: -1.9
4.02: -3.0
4.22: -3.2
4.42: -3.1
4.62: -2.7
4.92: -2.1
5.22: -1.6
5.72: -1.0
6.22: -0.6
7.22: -0.3
8.22: -0.1
10.22: 0.0

### CC#C[SiH2]OC and c1ccsc1 (thiophene), C···S

3.09: -2.6
3.29: -3.8
3.49: -4.1
3.69: -3.9
3.89: -3.5
4.19: -2.9
4.49: -2.3
4.99: -1.5
5.49: -0.9
6.49: -0.4
7.49: -0.2
9.49: 0.0

### C=C(O)CF and c1cnc[nH]1, H···N

1.43: -4.7
1.63: -10.5
1.83: -11.7
2.03: -11.1
2.23: -9.7
2.53: -7.6
2.83: -5.7
3.33: -3.6
3.83: -2.4
4.83: -1.1
5.83: -0.6
7.83: -0.3

### SCS and CF (fluoromethane), S···C

3.29: -1.7
3.49: -3.1
3.69: -3.4
3.89: -3.2
4.09: -2.9
4.39: -2.2
4.69: -1.7
5.19: -1.1
5.69: -0.7
6.69: -0.3
7.69: -0.2
9.69: -0.1

### CC(O)(O)CCl and N (ammonia), H···N

1.52: -3.3
1.72: -7.9
1.92: -8.9
2.12: -8.3
2.32: -7.2
2.62: -5.5
2.92: -4.0
3.42: -2.3
3.92: -1.4
4.92: -0.6
5.92: -0.3
7.92: -0.1